Calculated conformers (gas phase, atoms numbered as in the SMILES, hydrogens last, machine-learned potential, ±0.004 eV)

**CS(=O)(=O)/C=C\[C@H]1C[C@@H]1c1ccc(C#N)cc1**

| conformer | shape | energy above the lowest (eV) |
| --- | --- | --- |
| 1 | C1-S2-C5-C6 74°; C5-C6-C7-C8 161°; C8-C9-C10-C11 -33° | 0.000 |
| 2 | C1-S2-C5-C6 -84°; C5-C6-C7-C8 157°; C8-C9-C10-C11 -113° | 0.003 |
| 3 | C1-S2-C5-C6 -155°; C5-C6-C7-C8 167°; C8-C9-C10-C11 58° | 0.076 |
| 4 | C1-S2-C5-C6 -51°; C5-C6-C7-C8 -127°; C8-C9-C10-C11 -25° | 0.090 |

**C[S@](=O)[C@H]1C[C@H]1/C=C/C#N**

| conformer | shape | energy above the lowest (eV) |
| --- | --- | --- |
| 1 | C1-S2-C4-C5 91°; C5-C6-C7-C8 -147° | 0.000 |
| 2 | C1-S2-C4-C5 -155°; C5-C6-C7-C8 -152° | 0.056 |
| 3 | C1-S2-C4-C5 -160°; C5-C6-C7-C8 -21° | 0.140 |
| 4 | C1-S2-C4-C5 -2°; C5-C6-C7-C8 -37° | 0.256 |
| 5 | C1-S2-C4-C5 -20°; C5-C6-C7-C8 112° | 0.259 |

**C[S@](=O)[C@H]1C[C@H]1/C=C\C#N**

| conformer | shape | energy above the lowest (eV) |
| --- | --- | --- |
| 1 | C1-S2-C4-C5 90°; C5-C6-C7-C8 -150° | 0.000 |
| 2 | C1-S2-C4-C5 -157°; C5-C6-C7-C8 -155° | 0.078 |
| 3 | C1-S2-C4-C5 -161°; C5-C6-C7-C8 -43° | 0.223 |

**C[S@](=O)[C@H]1C[C@@H]1/C=C\C#N**

| conformer | shape | energy above the lowest (eV) |
| --- | --- | --- |
| 1 | C1-S2-C4-C5 80°; C5-C6-C7-C8 -38° | 0.000 |
| 2 | C1-S2-C4-C5 -153°; C5-C6-C7-C8 157° | 0.002 |
| 3 | C1-S2-C4-C5 81°; C5-C6-C7-C8 -99° | 0.019 |
| 4 | C1-S2-C4-C5 79°; C5-C6-C7-C8 24° | 0.041 |

**C[S@](=O)[C@@H]1C[C@H]1/C=C/C#N**

| conformer | shape | energy above the lowest (eV) |
| --- | --- | --- |
| 1 | C1-S2-C4-C5 148°; C5-C6-C7-C8 -149° | 0.000 |
| 2 | C1-S2-C4-C5 149°; C5-C6-C7-C8 84° | 0.082 |
| 3 | C1-S2-C4-C5 -93°; C5-C6-C7-C8 -20° | 0.141 |
| 4 | C1-S2-C4-C5 -91°; C5-C6-C7-C8 98° | 0.150 |

**C[S@](=O)[C@H]1C[C@H]1/C=C/C(F)(F)F**

| conformer | shape | energy above the lowest (eV) |
| --- | --- | --- |
| 1 | C1-S2-C4-C5 -154°; C5-C6-C7-C8 -153°; C7-C8-C9-F10 -121° | 0.000 |
| 2 | C1-S2-C4-C5 -158°; C5-C6-C7-C8 -20°; C7-C8-C9-F10 1° | 0.082 |
| 3 | C1-S2-C4-C5 -3°; C5-C6-C7-C8 -35°; C7-C8-C9-F10 126° | 0.198 |